Bond dissociation enthalpies, calculated (isolated molecules, 298.15 K, ±2 kJ/mol):

Nc1cc2cccc([N+](=O)[O-])c2[nH]1:

| bond | radicals formed | bond dissociation enthalpy (kJ/mol) |
| --- | --- | --- |
| C-N | [NH2] + O=[N+]([O-])c1cccc2c[c][nH]c12 | 465 |
| N-H | [NH]c1cc2cccc([N+](=O)[O-])c2[nH]1 + [H] | 344 |
| C-H | Nc1[c]c2cccc([N+](=O)[O-])c2[nH]1 + [H] | 506 |
| C-H | Nc1cc2[c]ccc([N+](=O)[O-])c2[nH]1 + [H] | 475 |
| C-H | Nc1cc2c[c]cc([N+](=O)[O-])c2[nH]1 + [H] | 475 |
| C-H | Nc1cc2cc[c]c([N+](=O)[O-])c2[nH]1 + [H] | 485 |
| N-H | NC1=Cc2cccc([N+](=O)[O-])c2[N]1 + [H] | 383 |
| C-N | Nc1cc2ccc[c]c2[nH]1 + O=[N+][O-] | 329 |

Nc1cc2ccccc2[nH]1:

| bond | radicals formed | bond dissociation enthalpy (kJ/mol) |
| --- | --- | --- |
| C-N | [NH2] + [c]1cc2ccccc2[nH]1 | 459 |
| N-H | [NH]c1cc2ccccc2[nH]1 + [H] | 332 |
| C-H | Nc1[c]c2ccccc2[nH]1 + [H] | 503 |
| C-H | Nc1cc2[c]cccc2[nH]1 + [H] | 472 |
| C-H | Nc1cc2c[c]ccc2[nH]1 + [H] | 472 |
| C-H | Nc1cc2cc[c]cc2[nH]1 + [H] | 473 |
| C-H | Nc1cc2ccc[c]c2[nH]1 + [H] | 474 |
| N-H | NC1=Cc2ccccc2[N]1 + [H] | 346 |

Nc1cccc2cc(C(=O)O)[nH]c12:

| bond | radicals formed | bond dissociation enthalpy (kJ/mol) |
| --- | --- | --- |
| C-N | [NH2] + O=C(O)c1cc2ccc[c]c2[nH]1 | 436 |
| C-C | Nc1cccc2c[c][nH]c12 + O=[C]O | 484 |
| C-O | Nc1cccc2cc([C]=O)[nH]c12 + [OH] | 461 |
| N-H | [NH]c1cccc2cc(C(=O)O)[nH]c12 + [H] | 356 |
| C-H | Nc1[c]ccc2cc(C(=O)O)[nH]c12 + [H] | 475 |
| C-H | Nc1c[c]cc2cc(C(=O)O)[nH]c12 + [H] | 473 |
| C-H | Nc1cc[c]c2cc(C(=O)O)[nH]c12 + [H] | 478 |
| C-H | Nc1cccc2[c]c(C(=O)O)[nH]c12 + [H] | 511 |
| O-H | Nc1cccc2cc(C([O])=O)[nH]c12 + [H] | 467 |
| N-H | Nc1cccc2c1[N]C(C(=O)O)=C2 + [H] | 365 |

Nc1cccc2cc(C=O)[nH]c12:

| bond | radicals formed | bond dissociation enthalpy (kJ/mol) |
| --- | --- | --- |
| C-N | [NH2] + O=Cc1cc2ccc[c]c2[nH]1 | 437 |
| C-C | Nc1cccc2c[c][nH]c12 + [CH]=O | 456 |
| N-H | [NH]c1cccc2cc(C=O)[nH]c12 + [H] | 357 |
| C-H | Nc1[c]ccc2cc(C=O)[nH]c12 + [H] | 475 |
| C-H | Nc1c[c]cc2cc(C=O)[nH]c12 + [H] | 473 |
| C-H | Nc1cc[c]c2cc(C=O)[nH]c12 + [H] | 478 |
| C-H | Nc1cccc2[c]c(C=O)[nH]c12 + [H] | 502 |
| C-H | Nc1cccc2cc([C]=O)[nH]c12 + [H] | 387 |
| N-H | Nc1cccc2c1[N]C(C=O)=C2 + [H] | 369 |

Nc1cccc2cc(CO)[nH]c12:

| bond | radicals formed | bond dissociation enthalpy (kJ/mol) |
| --- | --- | --- |
| C-N | [NH2] + OCc1cc2ccc[c]c2[nH]1 | 435 |
| C-C | Nc1cccc2c[c][nH]c12 + [CH2]O | 451 |
| C-O | [CH2]c1cc2cccc(N)c2[nH]1 + [OH] | 332 |
| N-H | [NH]c1cccc2cc(CO)[nH]c12 + [H] | 355 |
| C-H | Nc1[c]ccc2cc(CO)[nH]c12 + [H] | 475 |
| C-H | Nc1c[c]cc2cc(CO)[nH]c12 + [H] | 472 |
| C-H | Nc1cc[c]c2cc(CO)[nH]c12 + [H] | 476 |
| C-H | Nc1cccc2[c]c(CO)[nH]c12 + [H] | 500 |
| C-H | Nc1cccc2cc([CH]O)[nH]c12 + [H] | 347 |
| O-H | Nc1cccc2cc(C[O])[nH]c12 + [H] | 442 |
| N-H | Nc1cccc2c1[N]C(CO)=C2 + [H] | 364 |

Nc1cccc2cc(Cl)[nH]c12:

| bond | radicals formed | bond dissociation enthalpy (kJ/mol) |
| --- | --- | --- |
| C-N | [NH2] + Clc1cc2ccc[c]c2[nH]1 | 435 |
| C-Cl | Nc1cccc2c[c][nH]c12 + [Cl] | 424 |
| N-H | [NH]c1cccc2cc(Cl)[nH]c12 + [H] | 355 |
| C-H | Nc1[c]ccc2cc(Cl)[nH]c12 + [H] | 475 |
| C-H | Nc1c[c]cc2cc(Cl)[nH]c12 + [H] | 472 |
| C-H | Nc1cc[c]c2cc(Cl)[nH]c12 + [H] | 477 |
| C-H | Nc1cccc2[c]c(Cl)[nH]c12 + [H] | 506 |
| N-H | Nc1cccc2c1[N]C(Cl)=C2 + [H] | 350 |

Nc1cccc2cc(F)[nH]c12:

| bond | radicals formed | bond dissociation enthalpy (kJ/mol) |
| --- | --- | --- |
| C-N | [NH2] + Fc1cc2ccc[c]c2[nH]1 | 435 |
| C-F | Nc1cccc2c[c][nH]c12 + [F] | 542 |
| N-H | [NH]c1cccc2cc(F)[nH]c12 + [H] | 355 |
| C-H | Nc1[c]ccc2cc(F)[nH]c12 + [H] | 476 |
| C-H | Nc1c[c]cc2cc(F)[nH]c12 + [H] | 472 |
| C-H | Nc1cc[c]c2cc(F)[nH]c12 + [H] | 477 |
| C-H | Nc1cccc2[c]c(F)[nH]c12 + [H] | 508 |
| N-H | Nc1cccc2c1[N]C(F)=C2 + [H] | 340 |

Nc1cccc2cc(O)[nH]c12:

| bond | radicals formed | bond dissociation enthalpy (kJ/mol) |
| --- | --- | --- |
| C-N | [NH2] + Oc1cc2ccc[c]c2[nH]1 | 434 |
| C-O | Nc1cccc2c[c][nH]c12 + [OH] | 489 |
| N-H | [NH]c1cccc2cc(O)[nH]c12 + [H] | 354 |
| C-H | Nc1[c]ccc2cc(O)[nH]c12 + [H] | 476 |
| C-H | Nc1c[c]cc2cc(O)[nH]c12 + [H] | 472 |
| C-H | Nc1cc[c]c2cc(O)[nH]c12 + [H] | 476 |
| C-H | Nc1cccc2[c]c(O)[nH]c12 + [H] | 504 |
| O-H | Nc1cccc2cc([O])[nH]c12 + [H] | 290 |
| N-H | Nc1cccc2c1[N]C(O)=C2 + [H] | 333 |